Enthalpies of homolysis of FCC#CCBr (calculated, isolated molecules, 298.15 K, ±0.4 kcal/mol)

| bond | radicals formed | enthalpy of homolysis (kcal/mol) |
| --- | --- | --- |
| C-C | [CH2]F + [C]#CCBr | 123.6 |
| C-C | [C]#CCF + [CH2]Br | 122.2 |
| C-F | [F] + [CH2]C#CCBr | 96.7 |
| C-H | FCC#C[CH]Br + [H] | 88.0 |
| C-H | F[CH]C#CCBr + [H] | 87.9 |
| C-Br | [CH2]C#CCF + [Br] | 56.4 |